Calculated reaction enthalpies from bond strengths (gas phase, 298.15 K, bond dissociation enthalpies in kJ/mol, ±2 kJ/mol)

O=C(CF)NCCO + methane, C -> CC(O)CNC(=O)CF + hydrogen, [H][H]; broken C-H in O=C(CF)NCCO 388, C-H in methane, C 438; formed C-C in CC(O)CNC(=O)CF 356, H-H in hydrogen, [H][H] 435; ΔH 826 - 791 = 35 kJ/mol

O=C(CF)NCF + hydrogen sulfide, S -> FCS + O=CNCF; broken C-C in O=C(CF)NCF 374, S-H in hydrogen sulfide, S 380; formed C-S in FCS 317, C-H in O=CNCF 395; ΔH 754 - 712 = 42 kJ/mol

O=C(CF)NC[N+](=O)[O-] + hydrogen, [H][H] -> CC(=O)NC[N+](=O)[O-] + hydrogen fluoride, F; broken C-F in O=C(CF)NC[N+](=O)[O-] 450, H-H in hydrogen, [H][H] 435; formed C-H in CC(=O)NC[N+](=O)[O-] 413, F-H in hydrogen fluoride, F 570; ΔH 885 - 983 = -98 kJ/mol